Bond dissociation enthalpy by substituent (calculated, gas phase, 298.15 K, machine-learned potential, ±0.03 eV)

substituent,molecule,product,bond dissociation enthalpy (eV)
fluoro,O=C(O)c1cccc(S(=O)(=O)NCF)c1,O=C(O)c1cccc([S](=O)=O)c1 + [NH]CF,3.219
carboxy,O=C(O)CNS(=O)(=O)c1cccc(C(=O)O)c1,[NH]CC(=O)O + O=C(O)c1cccc([S](=O)=O)c1,3.241
H,CNS(=O)(=O)c1cccc(C(=O)O)c1,C[NH] + O=C(O)c1cccc([S](=O)=O)c1,3.241
bromo,O=C(O)c1cccc(S(=O)(=O)NCBr)c1,O=C(O)c1cccc([S](=O)=O)c1 + [NH]CBr,3.244
acetamido,CC(=O)NCNS(=O)(=O)c1cccc(C(=O)O)c1,CC(=O)NC[NH] + O=C(O)c1cccc([S](=O)=O)c1,3.395